## Isomers, computed (isolated molecules, 298.15 K)

### C12H23BrN2O3S2 (±1.3 kJ/mol)

| isomer | ΔH relative to the lowest isomer listed (kJ/mol) |
| --- | --- |
| CN[C@H]1C[C@H]2[C@@H](NCC[C@H]2Br)[C@@H](S(=O)(=O)COC)CS1 | 15.7 |
| CN[C@H]1C[C@@H]2[C@H](NCC[C@@H]2Br)[C@H](S(=O)(=O)COC)CS1 | 7.4 |
| CN[C@H]1C[C@H]2[C@@H](NCC[C@@H]2Br)[C@@H](S(=O)(=O)COC)CS1 | 4.7 |
| CN[C@H]1C[C@H]2[C@H](NCC[C@@H]2Br)[C@@H](S(=O)(=O)COC)CS1 | 0.0 |

### C10H12N6O2 (±3 kJ/mol)

| isomer | ΔH relative to the lowest isomer listed (kJ/mol) |
| --- | --- |
| CC(=O)[C@H]1CCC[C@H](/N=N/c2nnon2)[C@@H]1C#N | 328.8 |
| O/N=C/[C@H](CNc1ccccc1)Oc1nnn[nH]1 | 252.6 |
| C[C@H](NC(=O)N[C@H]1Cc2nc[nH]c21)c1cnno1 | 210.4 |
| Nc1ccc(Cn2nnc(CO)n2)c(/C=N/O)c1 | 194.0 |
| Cn1cnc(N)c1NC(=O)c1nc2c(o1)CCN2 | 7.0 |
| COc1nc(C)cc2nc(C(=O)NCN)nnc12 | 0.0 |

### C7H12Cl2 (±1.7 kJ/mol)

| isomer | ΔH relative to the lowest isomer listed (kJ/mol) |
| --- | --- |
| ClCC[C@H](Cl)C1CCC1 | 20.2 |
| C=C(C)CC[C@H](Cl)CCl | 0.0 |

### C13H12ClF (±1 kJ/mol)

| isomer | ΔH relative to the lowest isomer listed (kJ/mol) |
| --- | --- |
| FC/C=C/C=C\C=C/c1ccc(Cl)cc1 | 16.3 |
| FC/C=C/C=C/C=C\c1ccc(Cl)cc1 | 9.8 |
| FC/C=C/C=C\C=C\c1ccc(Cl)cc1 | 5.5 |
| FC/C=C/C=C/C=C/c1ccc(Cl)cc1 | 0.0 |

### C14H15NO2 (±1.1 kJ/mol)

| isomer | ΔH relative to the lowest isomer listed (kJ/mol) |
| --- | --- |
| C=C[C@H](COC)O/C=C/c1ccc(C#N)cc1 | 6.1 |
| C=C[C@H](COC)O/C=C\c1ccc(C#N)cc1 | 0.0 |

### C12H16N2O (±1 kJ/mol)

| isomer | ΔH relative to the lowest isomer listed (kJ/mol) |
| --- | --- |
| C=C[C@H](OC/C=C\CN)c1ccncc1 | 2.2 |
| C=C[C@H](OC/C=C/CN)c1ccncc1 | 0.0 |

### C12H16ClN3 (±3 kJ/mol)

| isomer | ΔH relative to the lowest isomer listed (kJ/mol) |
| --- | --- |
| Clc1ncn(CC2CC2)c1/N=C/C1CCC1 | 147.4 |
| Clc1nnc(/C=C/[C@H]2CC[C@@H]3CCC[C@@H]32)[nH]1 | 0.0 |

### C6H12N4O3S (±1 kJ/mol)

| isomer | ΔH relative to the lowest isomer listed (kJ/mol) |
| --- | --- |
| N#C[C@H]1C[C@H](N)[C@@H](O)[C@@H](S(N)(=O)=O)N1 | 14.6 |
| N#C[C@H]1C[C@@H](N)[C@H](O)[C@H](S(N)(=O)=O)N1 | 13.1 |
| N#C[C@H]1C[C@H](N)[C@H](O)[C@H](S(N)(=O)=O)N1 | 3.1 |
| N#C[C@H]1C[C@H](N)[C@H](O)[C@@H](S(N)(=O)=O)N1 | 0.0 |